Proton affinities (calculated, isolated molecules, 298.15 K, ±0.5 kcal/mol):

**CC1CC(=O)NC1=O**

| ion formed | atom | proton affinity (kcal/mol) |
| --- | --- | --- |
| CC1CC(=[OH+])NC1=O | O | 197.2 |
| CC1CC(=O)NC1=[OH+] | O | 197.2 |

**CSC1CC(=O)NC1=O**

| ion formed | atom | proton affinity (kcal/mol) |
| --- | --- | --- |
| CSC1CC(=O)NC1=[OH+] | O | 198.4 |
| CSC1CC(=[OH+])NC1=O | O | 196.8 |
| C[SH+]C1CC(=O)NC1=O | S | 192.4 |